Conformers, computed (isolated molecules, atoms numbered as in the SMILES, hydrogens last, from a machine-learned potential, ±0.1 kcal/mol):

C[S@@](=O)C/C(O)=C\Oc1ccccc1

conformer: shape, energy above the lowest (kcal/mol)
1: C1-S2-C4-C5 -62°; S2-C4-C5-O6 -64°; C4-C5-O6-H20 38°; C5-C7-O8-C9 136°; C7-O8-C9-C10 -19°; hydrogen bond O6-H···O3 1.85 Å, 0.00
2: C1-S2-C4-C5 -167°; S2-C4-C5-O6 66°; C4-C5-O6-H20 -35°; C5-C7-O8-C9 135°; C7-O8-C9-C10 162°; hydrogen bond O6-H···O3 1.89 Å, 1.69
3: C1-S2-C4-C5 -167°; S2-C4-C5-O6 67°; C4-C5-O6-H20 -36°; C5-C7-O8-C9 -133°; C7-O8-C9-C10 -161°; hydrogen bond O6-H···O3 1.90 Å, 1.87
4: C1-S2-C4-C5 -167°; S2-C4-C5-O6 65°; C4-C5-O6-H20 -34°; C5-C7-O8-C9 -127°; C7-O8-C9-C10 -164°; hydrogen bond O6-H···O3 1.89 Å, 1.88

C[S@@](=O)C/C(O)=C\[N+](=O)[O-]

1: C1-S2-C4-C5 -59°; S2-C4-C5-O6 -58°; C4-C5-O6-H16 26°; C5-C7-N8-O9 -15°; hydrogen bond O6-H···O3 1.75 Å, 0.00
2: C1-S2-C4-C5 -169°; S2-C4-C5-O6 55°; C4-C5-O6-H16 -20°; C5-C7-N8-O9 -179°; hydrogen bond O6-H···O3 1.78 Å, 2.03
3: C1-S2-C4-C5 162°; S2-C4-C5-O6 102°; C4-C5-O6-H16 -176°; C5-C7-N8-O9 2°, 7.53
4: C1-S2-C4-C5 78°; S2-C4-C5-O6 74°; C4-C5-O6-H16 -178°; C5-C7-N8-O9 -175°, 7.77

C[S@@](=O)C/C(O)=C/c1ccc(C#N)cc1

1: C1-S2-C4-C5 -55°; S2-C4-C5-O6 -52°; C4-C5-O6-H21 19°; C5-C7-C8-C9 -2°; hydrogen bond O6-H···O3 1.77 Å, 0.00
2: C1-S2-C4-C5 -169°; S2-C4-C5-O6 58°; C4-C5-O6-H21 -23°; C5-C7-C8-C9 -179°; hydrogen bond O6-H···O3 1.82 Å, 1.74
3: C1-S2-C4-C5 -51°; S2-C4-C5-O6 102°; C4-C5-O6-H21 -170°; C5-C7-C8-C9 42°, 5.57

C[S@@](=O)C/C(O)=C\c1ccc(C#N)cc1

1: C1-S2-C4-C5 -56°; S2-C4-C5-O6 -53°; C4-C5-O6-H21 22°; C5-C7-C8-C9 -138°; hydrogen bond O6-H···O3 1.79 Å, 0.00
2: C1-S2-C4-C5 -170°; S2-C4-C5-O6 57°; C4-C5-O6-H21 -23°; C5-C7-C8-C9 -46°; hydrogen bond O6-H···O3 1.84 Å, 1.94
3: C1-S2-C4-C5 180°; S2-C4-C5-O6 -72°; C4-C5-O6-H21 175°; C5-C7-C8-C9 137°, 3.20
4: C1-S2-C4-C5 -59°; S2-C4-C5-O6 81°; C4-C5-O6-H21 179°; C5-C7-C8-C9 44°, 3.59

C[S@@](=O)C/C(O)=C/c1ccc(C(F)(F)F)cc1

1: C1-S2-C4-C5 -54°; S2-C4-C5-O6 -53°; C4-C5-O6-H23 19°; C5-C7-C8-C9 178°; C10-C11-C12-F13 64°; hydrogen bond O6-H···O3 1.78 Å, 0.00
2: C1-S2-C4-C5 -169°; S2-C4-C5-O6 59°; C4-C5-O6-H23 -23°; C5-C7-C8-C9 -178°; C10-C11-C12-F13 173°; hydrogen bond O6-H···O3 1.83 Å, 1.78
3: C1-S2-C4-C5 -51°; S2-C4-C5-O6 100°; C4-C5-O6-H23 175°; C5-C7-C8-C9 -41°; C10-C11-C12-F13 24°, 5.94
4: C1-S2-C4-C5 76°; S2-C4-C5-O6 -84°; C4-C5-O6-H23 173°; C5-C7-C8-C9 -41°; C10-C11-C12-F13 152°, 6.36

C[S@@](=O)C/C(O)=C/c1ccccc1

1: C1-S2-C4-C5 -54°; S2-C4-C5-O6 -53°; C4-C5-O6-H19 20°; C5-C7-C8-C9 179°; hydrogen bond O6-H···O3 1.79 Å, 0.00
2: C1-S2-C4-C5 -169°; S2-C4-C5-O6 60°; C4-C5-O6-H19 -24°; C5-C7-C8-C9 -179°; hydrogen bond O6-H···O3 1.85 Å, 1.88
3: C1-S2-C4-C5 -50°; S2-C4-C5-O6 101°; C4-C5-O6-H19 -172°; C5-C7-C8-C9 -136°, 4.39
4: C1-S2-C4-C5 177°; S2-C4-C5-O6 -79°; C4-C5-O6-H19 169°; C5-C7-C8-C9 138°, 5.12